## Vibrations of C=C/C(CCN)=N\C, C6H12N2, calculated (gas phase, harmonic)

Frequencies (harmonic, cm-1): 68, 84, 132, 140, 216, 243, 265, 307, 343, 411, 432, 550, 589, 708, 745, 881, 894, 935, 962, 1021, 1022, 1047, 1073, 1100, 1132, 1149, 1198, 1244, 1268, 1336, 1357, 1409, 1432, 1436, 1453, 1464, 1500, 1504, 1523, 1649, 1653, 1692, 3011, 3018, 3028, 3073, 3079, 3086, 3130, 3158, 3193, 3249, 3502, 3589
Zero-point energy: 465 kJ/mol
Entropy at 298.15 K (vibrations below 60 cm^-1 counted as 60): 398.2 J/(mol K)
Rotational constants (GHz): 2.551, 1.530, 1.034